Computed geometry (gas phase, Å, at the energy minimum):

COc1ccc([SiH2]C[Si](C)(C)C)cc1, C11H20OSi2

34
C11H20OSi2
C -4.859 -1.096 1.117
O -3.707 -1.212 1.931
C -2.515 -1.346 1.295
C -1.395 -1.459 2.124
C -0.137 -1.592 1.568
C 0.057 -1.618 0.177
Si 1.766 -1.685 -0.555
C 2.721 -0.128 -0.182
Si 1.912 1.500 -0.652
C 1.209 1.390 -2.382
C 0.546 1.916 0.552
C 3.207 2.848 -0.603
C -1.078 -1.513 -0.626
C -2.359 -1.378 -0.087
H -5.695 -0.989 1.799
H -4.799 -0.218 0.473
H -4.999 -1.987 0.504
H -1.541 -1.438 3.195
H 0.714 -1.674 2.234
H 1.622 -1.855 -2.019
H 2.490 -2.861 -0.019
H 3.689 -0.200 -0.690
H 2.939 -0.103 0.891
H 1.973 1.111 -3.108
H 0.793 2.352 -2.687
H 0.409 0.650 -2.440
H 0.151 2.913 0.350
H 0.912 1.907 1.581
H -0.278 1.204 0.488
H 2.774 3.818 -0.852
H 4.009 2.648 -1.315
H 3.654 2.928 0.390
H -0.976 -1.534 -1.704
H -3.208 -1.299 -0.748

Rotational constants (GHz): 0.949, 0.277, 0.254

CP(C)C[SiH2]C(=O)O, C4H11O2PSi

19
C4H11O2PSi
C 2.058 -1.528 1.188
P 0.267 -1.442 0.793
C -0.138 0.123 1.666
C 0.380 -0.827 -0.944
Si -1.204 -0.096 -1.588
C -1.193 1.760 -1.109
O -0.183 2.403 -0.950
O -2.419 2.317 -0.985
H 2.561 -0.581 0.984
H 2.523 -2.313 0.593
H 2.187 -1.782 2.240
H 0.491 0.953 1.342
H -1.185 0.386 1.508
H -0.002 -0.035 2.736
H 1.160 -0.064 -1.042
H 0.656 -1.674 -1.576
H -1.277 -0.123 -3.061
H -2.405 -0.730 -1.018
H -2.278 3.253 -0.778

Rotational constants (GHz): 2.486, 0.782, 0.713

CP(C)C[SiH2]Oc1ccccc1, C9H15OPSi

27
C9H15OPSi
C 0.508 1.981 0.083
P 1.581 1.775 -1.391
C 3.209 2.077 -0.595
C 1.641 -0.067 -1.487
Si 0.126 -0.858 -2.220
O -1.246 -0.512 -1.367
C -1.554 -0.861 -0.087
C -2.681 -0.268 0.478
C -3.048 -0.583 1.778
C -2.297 -1.486 2.525
C -1.175 -2.073 1.956
C -0.797 -1.766 0.652
H 0.840 1.360 0.918
H 0.528 3.026 0.390
H -0.519 1.720 -0.164
H 3.333 1.470 0.304
H 4.009 1.842 -1.296
H 3.294 3.130 -0.327
H 2.462 -0.324 -2.167
H 1.883 -0.500 -0.511
H -0.141 -0.323 -3.562
H 0.318 -2.323 -2.282
H -3.252 0.431 -0.116
H -3.925 -0.121 2.210
H -2.585 -1.731 3.537
H -0.584 -2.778 2.525
H 0.072 -2.238 0.215

Rotational constants (GHz): 1.207, 0.411, 0.369